# Isomers (computed, gas phase, 298.15 K, machine-learned potential, ±0.01 eV)

## C10H12O2

isomer,ΔH relative to the lowest isomer listed (eV)
C#CC[C@H](O)/C=C/C(=O)CC=C,0.000
C#CC[C@H](O)/C=C\C(=O)CC=C,0.019

## C13H17Br

isomer,ΔH relative to the lowest isomer listed (eV)
Br[C@@H]1CC[C@@H](Cc2ccccc2)CC1,0.000
Br[C@@H]1CC[C@H](Cc2ccccc2)CC1,0.008